Calculated bonds broken and formed (isolated molecules, 298.15 K, bond dissociation enthalpies in kcal/mol, from a machine-learned potential, ±0.5 kcal/mol)

C#CCC(C)(O)C#N + hydrogen sulfide (S) → C#CCC(O)(S)C#N + methane (C)
Broken: C-C in C#CCC(C)(O)C#N 80.6, S-H in hydrogen sulfide (S) 90.9
Formed: C-S in C#CCC(O)(S)C#N 60.6, C-H in methane (C) 104.7
ΔH = 171.5 - 165.3 = 6.2 kcal/mol

C=CC(O)(C#N)CF + water (O) → N#CC(O)(C=CO)CF + hydrogen ([H][H])
Broken: C-H in C=CC(O)(C#N)CF 112.5, O-H in water (O) 118.6
Formed: C-O in N#CC(O)(C=CO)CF 112.9, H-H in hydrogen ([H][H]) 104.1
ΔH = 231.1 - 217.0 = 14.1 kcal/mol

C=CCC(C)(O)C#N + hydrogen sulfide (S) → CC(O)(C#N)CS + ethylene (C=C)
Broken: C-C in C=CCC(C)(O)C#N 103.8, S-H in hydrogen sulfide (S) 90.9
Formed: C-S in CC(O)(C#N)CS 78.5, C-H in ethylene (C=C) 110.5
ΔH = 194.7 - 189.0 = 5.7 kcal/mol